## Computed geometry and vibrations (gas phase, Å, at the energy minimum)

### C=C/N=C\C=C/c1ccco1, C9H9NO

Vibrational wavenumbers, cm⁻¹: 8, 39, 61, 107, 180, 200, 269, 348, 382, 480, 552, 604, 663, 687, 739, 755, 756, 793, 834, 886, 900, 927, 928, 944, 953, 981, 995, 1034, 1081, 1107, 1169, 1186, 1236, 1244, 1320, 1340, 1403, 1430, 1439, 1450, 1519, 1581, 1623, 1654, 1672, 3134, 3164, 3170, 3187, 3210, 3259, 3263, 3271, 3293
Zero-point energy: 4.303 eV
Entropy at 298.15 K (vibrations below 60 cm^-1 counted as 60): 423.4 J/(mol K)
Rotational constants (GHz): 4.450, 0.446, 0.405

20
C9H9NO
C -3.7824 2.2454 1.5873
C -2.6106 1.8938 1.0480
N -2.2337 0.5498 1.0331
C -1.0808 0.1882 0.5802
C -0.0076 1.0403 0.0867
C 1.1596 0.6175 -0.4481
C 1.6468 -0.7124 -0.7022
C 2.8510 -1.1107 -1.2123
C 2.8261 -2.5350 -1.2580
C 1.6118 -2.9000 -0.7768
O 0.8802 -1.8091 -0.4339
H -4.0946 3.2783 1.6056
H -4.4306 1.4932 2.0122
H -1.9702 2.6537 0.6120
H -0.8923 -0.8774 0.5835
H -0.1295 2.1102 0.1652
H 1.8702 1.3775 -0.7488
H 3.6505 -0.4567 -1.5125
H 3.6007 -3.1967 -1.6005
H 1.1356 -3.8499 -0.6209

### C=C/N=C\C=C\c1ccco1, C9H9NO

Vibrational wavenumbers, cm⁻¹: 44, 58, 70, 107, 166, 201, 303, 306, 360, 444, 500, 603, 672, 677, 742, 754, 775, 816, 863, 885, 899, 926, 927, 941, 951, 981, 993, 1034, 1099, 1125, 1177, 1190, 1228, 1285, 1304, 1316, 1356, 1412, 1430, 1447, 1519, 1589, 1631, 1661, 1680, 3104, 3133, 3164, 3167, 3213, 3259, 3263, 3270, 3292
Zero-point energy: 4.297 eV
Entropy at 298.15 K (vibrations below 60 cm^-1 counted as 60): 425.1 J/(mol K)
Rotational constants (GHz): 3.880, 0.415, 0.375

20
C9H9NO
C -1.0674 0.9333 -4.4360
C -0.8781 0.6127 -3.1524
N -1.8397 -0.1418 -2.4770
C -1.6583 -0.4730 -1.2468
C -0.5422 -0.1786 -0.3638
C -0.5573 -0.6170 0.9102
C 0.4795 -0.3858 1.8762
C 0.6013 -0.7565 3.1846
C 1.8494 -0.2356 3.6394
C 2.3915 0.4104 2.5772
O 1.5752 0.3320 1.4951
H -0.3344 1.5142 -4.9744
H -1.9619 0.6110 -4.9487
H 0.0218 0.9394 -2.6405
H -2.4563 -1.0602 -0.7957
H 0.3055 0.3918 -0.7137
H -1.4044 -1.1901 1.2690
H -0.1166 -1.3291 3.7447
H 2.2840 -0.3281 4.6181
H 3.3083 0.9513 2.4343

### C=C(C)[C@@H](O)CC(=O)CC(C)=O, C9H14O3

Vibrational wavenumbers, cm⁻¹: 38, 62, 100, 113, 124, 160, 169, 171, 210, 258, 317, 328, 374, 406, 460, 485, 496, 537, 555, 607, 653, 678, 730, 791, 826, 865, 923, 927, 941, 950, 1001, 1019, 1047, 1057, 1077, 1102, 1152, 1180, 1230, 1257, 1270, 1278, 1306, 1350, 1381, 1401, 1417, 1448, 1455, 1469, 1475, 1479, 1484, 1494, 1511, 1706, 1744, 1768, 3029, 3033, 3043, 3064, 3076, 3094, 3115, 3128, 3131, 3154, 3156, 3170, 3249, 3670
Zero-point energy: 5.947 eV
Entropy at 298.15 K (vibrations below 60 cm^-1 counted as 60): 472.0 J/(mol K)
Rotational constants (GHz): 1.208, 0.765, 0.696

26
C9H14O3
C 0.7859 2.1190 0.6212
C 0.7154 1.5707 -0.5919
C -0.1102 2.1744 -1.6922
C 1.4825 0.3198 -0.9580
O 2.2591 -0.2213 0.0817
C 0.5680 -0.7490 -1.6061
C -0.5968 -1.1485 -0.7389
O -1.7298 -0.7855 -0.9701
C -0.3093 -2.0266 0.4799
C -0.5008 -1.2013 1.7414
C -1.9010 -1.0511 2.2483
O 0.4512 -0.6680 2.2754
H 0.2365 3.0236 0.8433
H 1.3883 1.6969 1.4108
H 0.4721 2.2628 -2.6117
H -0.9828 1.5594 -1.9146
H -0.4538 3.1668 -1.4097
H 2.1991 0.5946 -1.7371
H 1.7293 -0.3044 0.8876
H 0.1658 -0.3712 -2.5439
H 1.1918 -1.6208 -1.8059
H 0.7081 -2.4063 0.4574
H -1.0279 -2.8448 0.4610
H -2.5357 -0.7073 1.4309
H -2.2788 -2.0256 2.5600
H -1.9263 -0.3564 3.0812

### N[C@@](Cl)(c1ccc2cc3c(cc2c1[N+](=O)[O-])CCS3)C(F)F, C14H11ClF2N2O2S

Vibrational wavenumbers, cm⁻¹: 33, 44, 70, 84, 98, 110, 133, 137, 167, 179, 181, 209, 239, 247, 268, 289, 294, 351, 370, 393, 404, 415, 429, 444, 453, 510, 515, 569, 603, 610, 619, 633, 666, 677, 694, 714, 735, 766, 795, 812, 818, 825, 849, 869, 888, 889, 937, 986, 990, 1003, 1009, 1034, 1065, 1138, 1150, 1162, 1178, 1188, 1194, 1214, 1231, 1277, 1289, 1299, 1317, 1332, 1346, 1394, 1398, 1403, 1416, 1417, 1461, 1473, 1483, 1494, 1530, 1595, 1612, 1646, 1667, 1672, 3038, 3070, 3106, 3122, 3143, 3187, 3189, 3190, 3234, 3528, 3621
Zero-point energy: 6.418 eV
Entropy at 298.15 K (vibrations below 60 cm^-1 counted as 60): 587.9 J/(mol K)
Rotational constants (GHz): 0.590, 0.127, 0.114

33
C14H11ClF2N2O2S
N 0.9016 3.6074 1.1589
C 1.9214 2.8330 0.5606
Cl 3.4981 2.9655 1.4887
C 1.5194 1.3717 0.4270
C 2.4979 0.3487 0.4480
C 2.1624 -0.9659 0.2746
C 0.8220 -1.3616 0.0653
C 0.4686 -2.7238 -0.0994
C -0.8428 -3.0566 -0.3068
C -1.8545 -2.0597 -0.3684
C -1.5359 -0.7429 -0.1989
C -0.1845 -0.3642 0.0281
C 0.2152 0.9838 0.2050
N -0.8796 1.9599 0.0766
O -0.9814 2.5391 -0.9937
O -1.6506 2.0631 1.0158
C -3.2119 -2.6297 -0.6729
C -3.1767 -4.0836 -0.2068
S -1.4838 -4.6721 -0.5378
C 2.1862 3.4146 -0.8344
F 2.5137 4.7240 -0.7283
F 3.2127 2.7787 -1.4311
H 0.6728 3.2772 2.0857
H 1.1580 4.5838 1.1980
H 3.5274 0.6255 0.6069
H 2.9334 -1.7240 0.2954
H 1.2409 -3.4792 -0.0474
H -2.3130 0.0087 -0.2363
H -4.0130 -2.0725 -0.1896
H -3.3768 -2.5952 -1.7524
H -3.3645 -4.1590 0.8629
H -3.8772 -4.7193 -0.7410
H 1.2943 3.3246 -1.4524